Computed enthalpies of isomers (gas phase, 298.15 K):

**C5H7NS3 (±0.4 kcal/mol)**

isomer,ΔH relative to the lowest isomer listed (kcal/mol)
CSc1csc(SC)n1,0.0
C1S[C@H]2SC[C@]23N[C@@H]3S1,34.1

**C8H12O5S (±0.2 kcal/mol)**

isomer,ΔH relative to the lowest isomer listed (kcal/mol)
CC(=O)CC(=O)/C=C/[C@H](O)S(C)(=O)=O,0.0
CC(=O)CC(=O)/C=C\[C@H](O)S(C)(=O)=O,2.0

**C7H12O3S (±0.2 kcal/mol)**

isomer,ΔH relative to the lowest isomer listed (kcal/mol)
CC(=O)C/C=C(/C)S(C)(=O)=O,0.0
CC(=O)C/C=C(\C)S(C)(=O)=O,0.7

**C8H11N3O (±0.5 kcal/mol)**

isomer,ΔH relative to the lowest isomer listed (kcal/mol)
NC(=O)CNc1cccc(N)c1,0.0
CC(=O)Nc1cc(CN)ccn1,2.8
CNC(=O)[C@H](N)c1ccncc1,10.8
CC(C)c1cnnc(C(N)=O)c1,19.6
NC(=O)c1cc(C2CCC2)n[nH]1,27.8
CC#C[C@H](N)C(=O)NCCC#N,49.3